# Computed bonds broken and formed (gas phase, 298.15 K, bond dissociation enthalpies in kJ/mol, machine-learned potential, ±2 kJ/mol)

Nc1cccc(Cl)c1 + ammonia, N -> Nc1ccc(N)c(Cl)c1 + hydrogen, [H][H]: ΔH 54.8 kJ/mol
  broken: C-H in Nc1cccc(Cl)c1 483.2, N-H in ammonia, N 448.6
  formed: C-N in Nc1ccc(N)c(Cl)c1 441.6, H-H in hydrogen, [H][H] 435.4

2-(4-chlorophenyl)furan, Clc1ccc(-c2ccco2)cc1 + water, O -> Oc1ccc(Cl)cc1 + furan, c1ccoc1: ΔH 64.8 kJ/mol
  broken: C-C in 2-(4-chlorophenyl)furan, Clc1ccc(-c2ccco2)cc1 536.7, O-H in water, O 496.4
  formed: C-O in Oc1ccc(Cl)cc1 466.6, C-H in furan, c1ccoc1 501.7